**Calculated conformers (gas phase, atoms numbered as in the SMILES, hydrogens last, from a machine-learned potential, ±0.4 kJ/mol)**

CCO[C@@H]1C[C@H](F)CC[C@@H]1NC

conformer: shape | ΔE (kJ/mol)
- 1: C1-C2-O3-C4 -171°; C2-O3-C4-C5 -67°; C9-C10-N11-C12 60°; O3 on C4 axial; F7 on C6 axial; N11 on C10 equatorial | 0.00
- 2: C1-C2-O3-C4 177°; C2-O3-C4-C5 -161°; C9-C10-N11-C12 156°; O3 on C4 equatorial; F7 on C6 equatorial; N11 on C10 axial | 2.28
- 3: C1-C2-O3-C4 -84°; C2-O3-C4-C5 -79°; C9-C10-N11-C12 170°; O3 on C4 axial; F7 on C6 axial; N11 on C10 equatorial | 5.08
- 4: C1-C2-O3-C4 72°; C2-O3-C4-C5 -111°; C9-C10-N11-C12 63°; O3 on C4 axial; F7 on C6 axial; N11 on C10 equatorial | 7.91
- 5: C1-C2-O3-C4 86°; C2-O3-C4-C5 -154°; C9-C10-N11-C12 157°; O3 on C4 equatorial; F7 on C6 equatorial; N11 on C10 axial | 8.03

NC(=O)c1ccncc1CO

- 1: H12-N1-C2-O3 167°; N1-C2-C4-C5 -37°; C8-C9-C10-O11 -103°; C9-C10-O11-H19 -69°; hydrogen bond O11-H···O3 1.95 Å | 0.00
- 2: H12-N1-C2-O3 165°; N1-C2-C4-C5 -30°; C8-C9-C10-O11 128°; C9-C10-O11-H19 83°; hydrogen bond O11-H···O3 2.01 Å | 6.52
- 3: H12-N1-C2-O3 5°; N1-C2-C4-C5 148°; C8-C9-C10-O11 -102°; C9-C10-O11-H19 172°; hydrogen bond N1-H···O11 1.96 Å | 7.40
- 4: H12-N1-C2-O3 -7°; N1-C2-C4-C5 33°; C8-C9-C10-O11 -13°; C9-C10-O11-H19 174° | 15.48

CC/C=C\C=C/c1ccc(F)cc1

- 1: C1-C2-C3-C4 111°; C3-C4-C5-C6 171°; C5-C6-C7-C8 144° | 0.00
- 2: C1-C2-C3-C4 136°; C3-C4-C5-C6 50°; C5-C6-C7-C8 -145° | 9.01
- 3: C1-C2-C3-C4 -135°; C3-C4-C5-C6 -51°; C5-C6-C7-C8 -33° | 9.04
- 4: C1-C2-C3-C4 -122°; C3-C4-C5-C6 59°; C5-C6-C7-C8 45° | 9.13